Calculated reaction energies (gas phase, 298.15 K, ±2 to 5 kJ/mol)

reaction: reaction enthalpy (kJ/mol), ΔG (kJ/mol), log10 K
Cc1ccc(CC(N)CN)cc1Cl + Cl (hydrogen chloride) ⇌ Cc1ccc(CC(N)CN)cc1 + ClCl (chlorine): 127.6, 122.2, -21.4
Cc1ccc(CC(N)CN)cc1[N+](=O)[O-] + O (water) ⇌ Cc1ccc(CC(N)CN)cc1 + O[N+](=O)[O-] (nitric acid): 121.9, 111.4, -19.5
N#Cc1ccc(CC(CN)c2ccnc(Cl)c2)cc1 + Cl (hydrogen chloride) ⇌ N#Cc1ccc(CC(CN)c2ccncc2)cc1 + ClCl (chlorine): 129.0, 125.7, -22.0
N#Cc1ccc(CC(CN)c2ccnc([N+](=O)[O-])c2)cc1 + O (water) ⇌ N#Cc1ccc(CC(CN)c2ccncc2)cc1 + O[N+](=O)[O-] (nitric acid): 120.3, 112.0, -19.6
NCC(Cl)(Br)CF + Cl (hydrogen chloride) ⇌ NCC(Br)CF + ClCl (chlorine): 113.9, 110.2, -19.3
CCF + NCCBr ⇌ NCC(Br)CF + C (methane): -16.4, -7.2, 1.3
CC(CN)CB(O)O + Cc1ccccc1 (toluene) ⇌ NCC(CB(O)O)Cc1ccccc1 + C (methane): -15.5, -3.8, 0.7
NCC(CB(O)O)C(Cl)c1ccccc1 + Cl (hydrogen chloride) ⇌ NCC(CB(O)O)Cc1ccccc1 + ClCl (chlorine): 115.7, 112.3, -19.7